Bond lengths and angles, computed (gas phase, atoms numbered as in the SMILES, hydrogens last)

CC(=O)c1c(F)cncc1COC(F)(F)F

bond: length (Å)
C1-C2: 1.498
C2=O3: 1.210
C2-C4: 1.510
C4:C5: 1.381
C5-F6: 1.341
C5:C7: 1.388
C7:N8: 1.328
N8:C9: 1.337
C9:C10: 1.388
C10-C11: 1.496
C11-O12: 1.444
O12-C13: 1.342
C13-F14: 1.334
C13-F15: 1.320
C13-F16: 1.338
C10:C4: 1.400

angle: value (degrees)
C1-C2-O3: 123.6
C1-C2-C4: 117.4
O3-C2-C4: 119.0
C2-C4-C5: 122.4
C2-C4-C10: 121.2
C5-C4-C10: 116.3
C4-C5-F6: 119.9
C4-C5-C7: 121.5
F6-C5-C7: 118.5
C5-C7-N8: 121.9
C7-N8-C9: 117.4
N8-C9-C10: 124.2
C9-C10-C11: 120.4
C9-C10-C4: 118.6

CC(=O)c1c(F)cnnc1C(F)(F)F

bond: length (Å)
C1-C2: 1.497
C2=O3: 1.205
C2-C4: 1.516
C4:C5: 1.373
C5-F6: 1.332
C5:C7: 1.388
C7:N8: 1.327
N8:N9: 1.330
N9:C10: 1.324
C10-C11: 1.518
C11-F12: 1.343
C11-F13: 1.330
C11-F14: 1.321
C10:C4: 1.401

angle: value (degrees)
C1-C2-O3: 124.6
C1-C2-C4: 116.7
O3-C2-C4: 118.7
C2-C4-C5: 121.2
C2-C4-C10: 125.0
C5-C4-C10: 113.8
C4-C5-F6: 120.3
C4-C5-C7: 120.3
F6-C5-C7: 119.5
C5-C7-N8: 122.1
C7-N8-N9: 119.3
N8-N9-C10: 119.8
N9-C10-C11: 114.4
N9-C10-C4: 124.8